**Computed reaction thermochemistry (isolated molecules, 298.15 K, machine-learned potential, ±3 kJ/mol)**

{"reaction": "NCCC=Cc1cccc(O)c1 + chlorine, ClCl -> NCCC=Cc1cc(O)cc(Cl)c1 + hydrogen chloride, Cl", "type": "chlorination of the aromatic ring", "reaction_enthalpy_kj_per_mol": -123}
{"reaction": "NCCC=Cc1cccc([N+](=O)[O-])c1 + hydrogen chloride, Cl -> NCCCC(Cl)c1cccc([N+](=O)[O-])c1", "type": "addition of hydrogen chloride to the C=C bond", "reaction_enthalpy_kj_per_mol": -47}
{"reaction": "NCc1cccc(C=CCBr)c1 + chlorine, ClCl -> NCc1ccc(Cl)c(C=CCBr)c1 + hydrogen chloride, Cl", "type": "chlorination of the aromatic ring", "reaction_enthalpy_kj_per_mol": -121}
{"reaction": "NCc1cccc(C=CCC(F)(F)F)c1 + chlorine, ClCl -> NCc1cc(Cl)cc(C=CCC(F)(F)F)c1 + hydrogen chloride, Cl", "type": "chlorination of the aromatic ring", "reaction_enthalpy_kj_per_mol": -124}
{"reaction": "NCc1cccc(C=CCC=O)c1 + hydrogen bromide, Br -> NCc1cccc(C(Br)CCC=O)c1", "type": "addition of hydrogen bromide to the C=C bond", "reaction_enthalpy_kj_per_mol": -68}
{"reaction": "NCc1cccc(C=CCCc2ccccc2)c1 + bromine, BrBr -> NCc1cccc(C(Br)C(Br)CCc2ccccc2)c1", "type": "addition of bromine to the C=C bond", "reaction_enthalpy_kj_per_mol": -111}
{"reaction": "Nc1cccc(C=CCC(F)(F)F)c1 + bromine, BrBr -> Nc1cccc(C(Br)C(Br)CC(F)(F)F)c1", "type": "addition of bromine to the C=C bond", "reaction_enthalpy_kj_per_mol": -96}
{"reaction": "Nc1cccc(C=CCC2CC2)c1 + chlorine, ClCl -> Nc1cccc(C=CC(Cl)C2CC2)c1 + hydrogen chloride, Cl", "type": "chlorination of a saturated carbon", "reaction_enthalpy_kj_per_mol": -130}